Computed positions (Å), relaxed molecules. Atoms in the order of the SMILES, hydrogens last

# O=C[C@H](O)/C=C\CF

15
O=C[C@H](O)/C=C\CF
O -1.774 1.563 1.842
C -1.366 0.829 0.975
C -0.046 0.096 1.126
O 0.538 0.418 2.359
C 0.878 0.489 0.002
C 0.970 -0.051 -1.214
C 0.185 -1.195 -1.766
F -1.020 -1.372 -1.097
H -1.917 0.660 0.040
H -0.269 -0.973 1.078
H -0.088 1.006 2.804
H 1.521 1.323 0.251
H 1.700 0.359 -1.901
H 0.739 -2.132 -1.683
H -0.050 -1.024 -2.816

# COCc1ccc(-c2ccc(Cl)cc2)cc1

29
COCc1ccc(-c2ccc(Cl)cc2)cc1
C -2.310 -1.078 3.781
O -2.180 -2.308 3.099
C -2.529 -2.198 1.736
C -1.546 -1.385 0.931
C -1.980 -0.492 -0.043
C -1.068 0.235 -0.801
C 0.304 0.093 -0.592
C 1.278 0.869 -1.387
C 1.071 1.099 -2.749
C 1.984 1.825 -3.504
C 3.121 2.328 -2.888
Cl 4.269 3.231 -3.818
C 3.353 2.118 -1.536
C 2.431 1.390 -0.795
C 0.736 -0.800 0.394
C -0.175 -1.531 1.142
H -3.337 -0.708 3.723
H -1.639 -0.318 3.372
H -2.053 -1.261 4.820
H -3.531 -1.767 1.633
H -2.562 -3.221 1.361
H -3.042 -0.351 -0.204
H -1.426 0.943 -1.537
H 0.196 0.687 -3.233
H 1.824 1.993 -4.559
H 4.240 2.525 -1.072
H 2.600 1.244 0.262
H 1.796 -0.940 0.557
H 0.171 -2.218 1.902

# COC(=O)CCCC(C)=O

22
COC(=O)CCCC(C)=O
C 2.321 -1.056 1.500
O 1.612 -1.524 0.346
C 0.287 -1.360 0.405
O -0.293 -0.949 1.383
C -0.379 -1.682 -0.902
C -0.474 -0.432 -1.788
C -1.194 0.725 -1.107
C -0.317 1.511 -0.149
C -1.028 2.267 0.938
O 0.890 1.534 -0.268
H 3.365 -1.265 1.305
H 2.158 0.012 1.619
H 1.983 -1.581 2.389
H 0.184 -2.457 -1.418
H -1.377 -2.051 -0.676
H -1.007 -0.709 -2.698
H 0.525 -0.108 -2.074
H -1.534 1.449 -1.854
H -2.086 0.385 -0.577
H -0.349 2.963 1.419
H -1.896 2.792 0.541
H -1.386 1.537 1.666

# O=C(CC(F)F)OCc1ccncc1

23
O=C(CC(F)F)OCc1ccncc1
O -1.767 0.613 0.087
C -1.290 -0.278 0.740
C -1.945 -1.618 0.951
C -3.442 -1.480 1.020
F -3.787 -0.857 2.178
F -4.004 -2.716 1.047
O -0.098 -0.220 1.349
C 0.653 0.994 1.126
C 1.424 0.908 -0.157
C 2.630 0.215 -0.212
C 3.301 0.129 -1.424
N 2.858 0.681 -2.558
C 1.704 1.347 -2.493
C 0.954 1.488 -1.331
H -1.579 -2.096 1.856
H -1.691 -2.249 0.099
H -3.869 -0.918 0.194
H -0.030 1.839 1.124
H 1.321 1.055 1.980
H 3.040 -0.252 0.672
H 4.240 -0.406 -1.491
H 1.359 1.789 -3.419
H 0.017 2.025 -1.341